# Calculated electron affinities of radicals (isolated molecules, 298.15 K, machine-learned potential, ±0.5 kcal/mol)

radical: anion, electron affinity (kcal/mol)
C=C(C)[CH]C(=O)C=[N+]=[N-]: C=C(C)[CH-]C(=O)C=[N+]=[N-], 46.0
C=C[C](SC=CB(O)O)C(=O)O: C=C[C-](SC=CB(O)O)C(=O)O, 57.9
C=CC(SC=CB([O])O)C(=O)O: C=CC(SC=CB([O-])O)C(=O)O, 74.3
C=CC(SC=CB(O)O)C([O])=O: C=CC(SC=CB(O)O)C(=O)[O-], 94.5